Vibrations of C[C@H]1[C@H](F)[C@]2(Oc3nnn[nH]3)C[C@H](C(N)=O)[C@]12NN, C9H14FN7O2, calculated (gas phase, harmonic)

Frequencies (harmonic, cm-1): 40, 56, 66, 75, 90, 100, 119, 167, 177, 205, 212, 222, 245, 247, 265, 308, 320, 358, 368, 394, 434, 445, 480, 508, 518, 538, 620, 642, 681, 690, 719, 725, 750, 772, 792, 816, 838, 894, 920, 948, 999, 1014, 1035, 1045, 1051, 1068, 1079, 1081, 1099, 1125, 1127, 1131, 1146, 1149, 1168, 1190, 1201, 1246, 1259, 1286, 1287, 1297, 1309, 1315, 1358, 1377, 1396, 1405, 1413, 1417, 1482, 1485, 1496, 1512, 1535, 1631, 1645, 1670, 1754, 3042, 3070, 3080, 3081, 3093, 3118, 3128, 3155, 3465, 3490, 3499, 3565, 3673, 3689
Zero-point energy: 683 kJ/mol
Entropy at 298.15 K (vibrations below 60 cm^-1 counted as 60): 562.6 J/(mol K)
Rotational constants (GHz): 0.560, 0.292, 0.266